Calculated positions (Å), a relaxed molecule. Atoms in the order of the SMILES, hydrogens last

atom,x (Å),y (Å),z (Å)
C1,0.832,-2.331,-1.550
C2,1.544,-1.234,-1.806
C3,1.005,0.085,-2.273
C4,-0.509,0.150,-2.417
C5,-1.277,-0.036,-1.136
O6,-2.314,-0.629,-1.025
O7,-0.663,0.595,-0.100
C8,-1.296,0.487,1.163
C9,-1.002,1.667,2.015
C10,-0.292,2.723,1.622
S11,-0.736,-1.088,1.965
C12,0.998,-0.657,2.111
O13,-1.316,-1.055,3.329
H14,-0.244,-2.371,-1.661
H15,1.317,-3.237,-1.217
H16,2.620,-1.272,-1.674
H17,1.341,0.866,-1.588
H18,1.455,0.324,-3.240
H19,-0.880,-0.597,-3.116
H20,-0.792,1.129,-2.808
H21,-2.369,0.327,1.042
H22,-1.407,1.600,3.017
H23,-0.115,3.547,2.296
H24,0.115,2.787,0.625
H25,1.481,-1.512,2.577
H26,1.404,-0.494,1.115
H27,1.101,0.228,2.735

Bonds of each atom but hydrogen, with their lengths:
C1: C2 1.333, H14 1.082, H15 1.080
C2: C1 1.333, C3 1.499, H16 1.085
C3: C2 1.499, C4 1.522, H17 1.092, H18 1.093
C4: C3 1.522, C5 1.505, H19 1.088, H20 1.092
C5: C4 1.505, O6 1.200, O7 1.360
O6: C5 1.200
O7: C5 1.360, C8 1.417
C8: O7 1.417, C9 1.485, S11 1.854, H21 1.092
C9: C8 1.485, C10 1.332, H22 1.083
C10: C9 1.332, H23 1.079, H24 1.079
S11: C8 1.854, C12 1.793, O13 1.483
C12: S11 1.793, H25 1.087, H26 1.088, H27 1.088
O13: S11 1.483

Double bonds: C1=C2, C5=O6, C9=C10, S11=O13

SMILES: C=CCCC(=O)O[C@H](C=C)[S@@](C)=O